**Computed proton affinities (isolated molecules, 298.15 K, ±2 kJ/mol)**

N#CCC=NCBr:

ion formed	atom	proton affinity (kJ/mol)
N#CCC=[NH+]CBr	N	864.7
[NH+]#CCC=NCBr	N	792.6

O=Cc1ncc(CO)cn1:

ion formed	atom	proton affinity (kJ/mol)
O=Cc1ncc(CO)c[nH+]1	N	913.6
OCc1cnc(C=[OH+])nc1	O	843.8
O=Cc1ncc(C[OH2+])cn1	O	736.7

C1CC(C2=NCCO2)C1:

ion formed	atom	proton affinity (kJ/mol)
C1CC(C2=[NH+]CCO2)C1	N	957.0